## Calculated conformers of CN(C)[C@H]1C=CCC[C@H]1c1ccc(C#N)cc1 (isolated molecules, atoms numbered as in the SMILES, hydrogens last, machine-learned potential, ±0.4 kJ/mol)

conformer	shape	ΔE (kJ/mol)
1	C1-N2-C4-C5 9°; C8-C9-C10-C11 -144°	0.0
2	C1-N2-C4-C5 66°; C8-C9-C10-C11 -76°	0.3
3	C1-N2-C4-C5 155°; C8-C9-C10-C11 -157°	3.9